Reaction enthalpies from bond strengths, calculated (gas phase, 298.15 K, bond dissociation enthalpies in kcal/mol, ±0.5 kcal/mol):

Nc1ccc(C(F)(F)F)cc1 + Br → Nc1ccc(Br)cc1 + FC(F)F; broken C-C in Nc1ccc(C(F)(F)F)cc1 112.7, Br-H in Br 87.2; formed C-Br in Nc1ccc(Br)cc1 83.0, C-H in FC(F)F 106.6; ΔH 199.9 - 189.6 = 10.3 kcal/mol

CC(C=[N+]=[N-])CCS(C)(=O)=O + OO → CC(C=[N+]=[N-])CCO + CS(=O)(=O)O; broken C-S in CC(C=[N+]=[N-])CCS(C)(=O)=O 73.1, O-O in OO 50.1; formed C-O in CC(C=[N+]=[N-])CCO 95.0, S-O in CS(=O)(=O)O 90.4; ΔH 123.2 - 185.4 = -62.2 kcal/mol

CCc1cnc(N(C)C)nc1 + C → CN(C)C + CCc1cncnc1; broken N-C in CCc1cnc(N(C)C)nc1 102.3, C-H in C 104.7; formed N-C in CN(C)C 78.8, C-H in CCc1cncnc1 109.1; ΔH 207.0 - 187.9 = 19.1 kcal/mol